# Vibrations of CO[C@](O)(CC#N)c1ccccc1, C10H11NO2 (computed, isolated molecules, harmonic)

Frequencies (harmonic, cm-1): 41, 73, 83, 97, 130, 187, 229, 251, 276, 353, 366, 381, 412, 438, 446, 488, 532, 608, 626, 684, 714, 767, 775, 868, 885, 925, 952, 997, 998, 1012, 1018, 1052, 1066, 1093, 1125, 1174, 1178, 1190, 1197, 1218, 1228, 1267, 1311, 1331, 1352, 1418, 1462, 1476, 1486, 1500, 1522, 1532, 1634, 1654, 2296, 3039, 3086, 3114, 3143, 3158, 3180, 3188, 3197, 3208, 3220, 3773
Zero-point energy: 5.250 eV
Entropy at 298.15 K (vibrations below 60 cm^-1 counted as 60): 457.8 J/(mol K)
Rotational constants (GHz): 1.603, 0.513, 0.486